Electron affinities of radicals, calculated (isolated molecules, 298.15 K, from a machine-learned potential, ±2 kJ/mol):

radical: anion, electron affinity (kJ/mol)
- CCC=CCC[O]: CCC=CCC[O-], 189.9
- [CH2]C(=O)Oc1cocc1F: [CH2-]C(=O)Oc1cocc1F, 219.4